**Geometry and vibrations, calculated (isolated molecules, Å, at the energy minimum)**

**O=C(c1nnon1)[C@@H](F)OCC(F)(F)F, C5H3F4N3O3**

Frequencies (harmonic, cm-1): 22, 35, 38, 57, 87, 110, 159, 202, 224, 244, 270, 363, 382, 442, 521, 536, 552, 577, 628, 659, 672, 687, 714, 794, 852, 965, 978, 1034, 1047, 1064, 1088, 1147, 1186, 1212, 1234, 1318, 1346, 1348, 1380, 1404, 1444, 1492, 1499, 1547, 1791, 3088, 3107, 3158
Zero-point energy: 63.9 kcal/mol
Entropy at 298.15 K (vibrations below 60 cm^-1 counted as 60): 491.6 J/(mol K)
Rotational constants (GHz): 1.288, 0.289, 0.281

18
O=C(c1nnon1)[C@@H](F)OCC(F)(F)F C5H3F4N3O3
C -1.3320 1.1922 0.8472
O 2.5332 -0.9618 0.1290
N 0.9757 -3.0527 -2.9880
N 1.6119 -2.6322 -2.0023
C 0.7531 0.6066 -0.0655
F 0.7292 1.4793 -1.1309
O -0.5220 0.2006 0.2462
F -1.7197 -0.1392 2.7536
C 1.5390 -0.6383 -0.4653
N 0.0286 -1.1209 -2.3765
O -0.0511 -2.1152 -3.2696
H -1.0136 2.1976 0.5761
H 1.2653 1.1053 0.7565
H -2.3520 1.0346 0.5092
C -1.3050 1.0586 2.3541
F -2.1029 1.9793 2.8989
C 1.0344 -1.4365 -1.6134
F -0.0723 1.2426 2.8405

**OC[C@@H]1N[C@@H]1C(F)(F)F, C4H6F3NO**

Frequencies (harmonic, cm-1): 37, 68, 148, 193, 261, 303, 376, 394, 469, 520, 541, 622, 688, 804, 839, 928, 965, 988, 1036, 1081, 1112, 1173, 1190, 1198, 1215, 1275, 1280, 1335, 1382, 1412, 1461, 1510, 1521, 3081, 3131, 3153, 3171, 3539, 3831
Zero-point energy: 69.0 kcal/mol
Entropy at 298.15 K (vibrations below 60 cm^-1 counted as 60): 386.5 J/(mol K)
Rotational constants (GHz): 3.188, 1.011, 0.939

15
OC[C@@H]1N[C@@H]1C(F)(F)F C4H6F3NO
H -0.3517 -1.7503 -0.7474
C 1.0691 -0.1724 -0.3136
N 0.6191 -0.7657 0.9401
C -1.5711 -0.0704 -0.0863
H 1.8196 -0.6910 -0.8957
H -2.0445 0.0412 -1.0597
H -1.4160 0.9180 0.3408
F 0.5905 1.9870 0.5549
H -2.0907 -0.8730 1.5898
H 1.0746 -1.6579 1.0836
O -2.4630 -0.8352 0.7057
C -0.2676 -0.8003 -0.2333
F 1.0930 1.8158 -1.5336
F 2.6119 1.5486 -0.0290
C 1.3269 1.3057 -0.3163

**Cc1c(CO)cnc2nnc(OCc3ccc(C(F)F)cc3)nc12, C16H14F2N4O2**

Frequencies (harmonic, cm-1): 13, 18, 24, 35, 54, 65, 82, 86, 114, 134, 174, 186, 206, 231, 238, 270, 294, 322, 329, 346, 365, 398, 410, 454, 460, 469, 492, 501, 528, 554, 559, 576, 618, 642, 648, 678, 702, 713, 749, 766, 810, 820, 831, 849, 860, 889, 900, 951, 964, 977, 978, 995, 1031, 1042, 1053, 1061, 1066, 1108, 1110, 1111, 1123, 1142, 1149, 1200, 1202, 1237, 1258, 1274, 1288, 1317, 1324, 1338, 1345, 1360, 1382, 1393, 1404, 1406, 1421, 1424, 1432, 1453, 1465, 1478, 1488, 1490, 1516, 1526, 1559, 1582, 1608, 1630, 1644, 1670, 3035, 3049, 3072, 3086, 3106, 3109, 3130, 3148, 3168, 3179, 3188, 3206, 3209, 3836
Zero-point energy: 180.1 kcal/mol
Entropy at 298.15 K (vibrations below 60 cm^-1 counted as 60): 629.6 J/(mol K)
Rotational constants (GHz): 0.310, 0.150, 0.120

38
Cc1c(CO)cnc2nnc(OCc3ccc(C(F)F)cc3)nc12 C16H14F2N4O2
H 2.1466 3.6704 3.2708
O 0.3488 3.0449 4.1061
C 0.7304 0.8814 1.9318
C -2.1736 -0.9792 -1.2536
C -2.3384 -0.0010 -2.2259
H -0.9695 1.1200 0.6711
H -2.4668 0.7413 -5.1851
H -1.4600 -4.0018 -0.6988
H -3.0639 0.7878 -2.0879
H 3.7035 2.0228 3.0814
C 1.6425 1.7447 2.5007
C 1.2390 -0.3716 1.5011
H -2.7688 -0.9464 -0.3505
C 2.6002 -0.6641 1.6647
N 0.4140 -1.2778 0.9158
N 3.4874 0.1839 2.2337
H 0.0291 -1.0308 -4.4188
H 0.7772 2.5645 4.8177
C 1.2484 3.1061 3.0084
H -0.9795 2.1705 2.1107
C -0.7198 1.1886 1.7301
H -1.5633 -2.7487 0.5569
F -2.1478 2.1948 -3.8807
H 0.3033 -2.7793 -2.6918
C -1.2290 -1.9874 -1.4168
H -1.3305 0.4478 2.2457
C 2.9979 1.3350 2.6269
H 0.7252 3.6642 2.2343
C -1.5411 -0.0176 -3.3660
O 0.3163 -3.3345 -0.0924
C -1.0619 -3.0473 -0.3625
C -0.5946 -1.0240 -3.5368
C 1.0011 -2.3718 0.5245
F -0.5632 1.2690 -5.0742
N 2.3263 -2.7093 0.6669
C -0.4428 -2.0062 -2.5664
C -1.7329 1.0228 -4.4300
N 3.1101 -1.8616 1.2387

**CC(=O)Nc1cc(Br)nc(O)c1C#Cn1c(CCO)ccc1NO, C15H15BrN4O4**

Frequencies (harmonic, cm-1): 19, 28, 44, 50, 65, 72, 76, 93, 97, 105, 120, 125, 139, 162, 169, 186, 207, 232, 252, 266, 285, 301, 320, 329, 364, 371, 410, 434, 446, 454, 482, 486, 530, 537, 557, 579, 586, 604, 616, 635, 657, 665, 676, 711, 720, 742, 781, 791, 815, 842, 849, 876, 894, 912, 942, 948, 994, 1024, 1031, 1037, 1062, 1066, 1083, 1099, 1114, 1172, 1187, 1235, 1240, 1259, 1274, 1293, 1304, 1350, 1356, 1367, 1390, 1393, 1406, 1411, 1427, 1434, 1464, 1467, 1484, 1491, 1503, 1516, 1520, 1543, 1577, 1619, 1633, 1653, 1777, 2320, 3015, 3028, 3056, 3086, 3116, 3137, 3171, 3245, 3260, 3282, 3533, 3549, 3754, 3778, 3812
Zero-point energy: 184.5 kcal/mol
Entropy at 298.15 K (vibrations below 60 cm^-1 counted as 60): 691.2 J/(mol K)
Rotational constants (GHz): 0.306, 0.103, 0.081

39
CC(=O)Nc1cc(Br)nc(O)c1C#Cn1c(CCO)ccc1NO C15H15BrN4O4
O 1.9329 -0.6978 3.4764
C 1.7575 1.4659 -2.4109
C 0.8712 0.1598 0.7427
O 0.4614 0.9407 -2.1477
C -2.0962 -0.7778 -3.4899
H 0.9740 -0.7297 3.3706
H 3.3139 2.5779 -1.4754
C -4.2591 -0.6130 1.9321
H 1.6865 2.2826 -3.1339
H 5.1554 0.9788 -0.5047
C 3.0034 0.9322 -0.2341
H -2.6657 -0.3908 -4.3289
O -1.2044 -0.2031 3.5376
H 5.1862 -0.8595 1.4995
C -2.1234 -0.3081 2.5547
H -1.1686 -0.3794 -1.2048
C -1.6764 -0.2375 1.2331
H 2.3227 0.6548 -2.8648
H 1.7897 2.6416 -0.6180
C -2.9223 -0.6178 -2.2414
H 3.1040 -2.0852 2.7463
C -0.3026 -0.0289 0.9564
H -1.9317 -1.8431 -3.6532
H -1.6914 -0.2662 4.3682
O -4.1326 -0.6722 -2.2430
N 2.4105 -1.4656 2.3494
C -2.6322 -0.4222 0.2171
C 4.3212 -0.3988 1.0555
C 4.3000 0.5653 0.0017
H -0.0354 1.6199 -1.6838
C 3.0271 -0.6127 1.4311
N -3.3808 -0.4857 2.9170
H -1.1320 -0.2815 -3.4191
C 2.4658 1.9698 -1.1575
C -3.9716 -0.6009 0.5788
N -2.1729 -0.4304 -1.0910
N 2.2102 0.1874 0.6366
H -4.7379 -0.7272 -0.1630
Br -6.0566 -0.8414 2.4600